# Calculated reaction energies (gas phase, 298.15 K, machine-learned potential, ±3 kJ/mol)

{"reaction": "CC(=O)C(O)Cc1ccc(Cl)cc1 + chlorine, ClCl ⇌ O=C(CCl)C(O)Cc1ccc(Cl)cc1 + hydrogen chloride, Cl", "reaction_enthalpy_kj_per_mol": -102}
{"reaction": "CC(=O)C(O)Cc1ccc(Cl)cc1 + nitric acid, O[N+](=O)[O-] ⇌ CC(=O)C(O)Cc1ccc(Cl)c([N+](=O)[O-])c1 + water, O", "reaction_enthalpy_kj_per_mol": -100}
{"reaction": "CC(=O)C(O)Cc1ccc(Cl)cc1 ⇌ CC(=O)C(=O)Cc1ccc(Cl)cc1 + hydrogen, [H][H]", "reaction_enthalpy_kj_per_mol": 82}
{"reaction": "CC(=O)C(O)Cc1ccc(Cl)cc1 + methane, C ⇌ CC(=O)C(C)O + Cc1ccc(Cl)cc1", "reaction_enthalpy_kj_per_mol": 12}
{"reaction": "CC(=O)C(O)Cc1ccc(Cl)cc1 + chlorine, ClCl ⇌ CC(=O)C(O)(Cl)Cc1ccc(Cl)cc1 + hydrogen chloride, Cl", "reaction_enthalpy_kj_per_mol": -140}
{"reaction": "CC(=O)C(O)Cc1ccc(Cl)cc1 + water, O ⇌ CC(O)(O)C(O)Cc1ccc(Cl)cc1", "reaction_enthalpy_kj_per_mol": -27}
{"reaction": "CC(=O)C(O)Cc1ccc(Cl)cc1 + methane, C ⇌ acetone, CC(C)=O + OCCc1ccc(Cl)cc1", "reaction_enthalpy_kj_per_mol": 27}
{"reaction": "CC(=O)C(O)Cc1ccc(Cl)cc1 + hydroxylamine, NO ⇌ CC(=NO)C(O)Cc1ccc(Cl)cc1 + water, O", "reaction_enthalpy_kj_per_mol": -38}
{"reaction": "CC(C)(C)CCN=[N+]=[N-] + hydrogen, [H][H] ⇌ CC(C)(C)CCN + nitrogen, N#N", "reaction_enthalpy_kj_per_mol": -316}
{"reaction": "CC(C)(C)CCN=[N+]=[N-] + chlorine, ClCl ⇌ CC(C)(C)CC(Cl)N=[N+]=[N-] + hydrogen chloride, Cl", "reaction_enthalpy_kj_per_mol": -128}
{"reaction": "CC(C)(C)CCN=[N+]=[N-] + chlorine, ClCl ⇌ CC(C)(C)C(Cl)CN=[N+]=[N-] + hydrogen chloride, Cl", "reaction_enthalpy_kj_per_mol": -126}
{"reaction": "CC(C)(C)CCN=[N+]=[N-] + methane, C ⇌ ethane, CC + CC(C)CCN=[N+]=[N-]", "reaction_enthalpy_kj_per_mol": 18}
{"reaction": "CC(C)(C)CCN=[N+]=[N-] + acetylene, C#C ⇌ CC(C)(C)CCn1ccnn1", "reaction_enthalpy_kj_per_mol": -279}
{"reaction": "Nn1ccc(=O)cc1 + chlorine, ClCl ⇌ Nn1ccc(=O)cc1Cl + hydrogen chloride, Cl", "reaction_enthalpy_kj_per_mol": -114}
{"reaction": "Nn1ccc(=O)cc1 + chlorine, ClCl ⇌ Nn1ccc(=O)c(Cl)c1 + hydrogen chloride, Cl", "reaction_enthalpy_kj_per_mol": -113}
{"reaction": "Nn1ccc(=O)cc1 + nitric acid, O[N+](=O)[O-] ⇌ Nn1ccc(=O)c([N+](=O)[O-])c1 + water, O", "reaction_enthalpy_kj_per_mol": -100}
{"reaction": "Nn1ccc(=O)cc1 + nitric acid, O[N+](=O)[O-] ⇌ Nn1ccc(=O)cc1[N+](=O)[O-] + water, O", "reaction_enthalpy_kj_per_mol": -93}
{"reaction": "C=CC(CC(C=C)C(C)C)c1ccccc1 + bromine, BrBr ⇌ C=CC(CC(C(C)C)C(Br)CBr)c1ccccc1", "reaction_enthalpy_kj_per_mol": -108}
{"reaction": "C=CC(CC(C=C)C(C)C)c1ccccc1 + hydrogen chloride, Cl ⇌ C=CC(CC(CCCl)C(C)C)c1ccccc1", "reaction_enthalpy_kj_per_mol": -48}
{"reaction": "C=CC(CC(C=C)C(C)C)c1ccccc1 + water, O ⇌ C=CC(CC(c1ccccc1)C(C)O)C(C)C", "reaction_enthalpy_kj_per_mol": -49}
{"reaction": "C=CC(CC(C=C)C(C)C)c1ccccc1 + methane, C ⇌ ethylene, C=C + C=CC(CC(C)C(C)C)c1ccccc1", "reaction_enthalpy_kj_per_mol": 27}
{"reaction": "C=CC(CC(C=C)C(C)C)c1ccccc1 + hydrogen bromide, Br ⇌ C=CC(CC(C(C)C)C(C)Br)c1ccccc1", "reaction_enthalpy_kj_per_mol": -67}
{"reaction": "C=CC(CC(C=C)C(C)C)c1ccccc1 + chlorine, ClCl ⇌ C=CC(c1ccccc1)C(Cl)C(C=C)C(C)C + hydrogen chloride, Cl", "reaction_enthalpy_kj_per_mol": -126}
{"reaction": "C=CC(CC(C=C)C(C)C)c1ccccc1 + 1,3-butadiene, C=CC=C ⇌ C=CC(CC(C(C)C)C1CC=CCC1)c1ccccc1", "reaction_enthalpy_kj_per_mol": -146}
{"reaction": "C=CC(CC(C=C)C(C)C)c1ccccc1 + nitric acid, O[N+](=O)[O-] ⇌ C=CC(CC(C=C)C(C)C)c1cccc([N+](=O)[O-])c1 + water, O", "reaction_enthalpy_kj_per_mol": -126}
{"reaction": "COc1cccc(CCC#N)c1 + water, O ⇌ COc1cccc(CCC(N)=O)c1", "reaction_enthalpy_kj_per_mol": -74}
{"reaction": "COc1cccc(CCC#N)c1 + chlorine, ClCl ⇌ COc1cccc(CC(Cl)C#N)c1 + hydrogen chloride, Cl", "reaction_enthalpy_kj_per_mol": -99}
{"reaction": "COc1cccc(CCC#N)c1 + chlorine, ClCl ⇌ COc1cc(Cl)cc(CCC#N)c1 + hydrogen chloride, Cl", "reaction_enthalpy_kj_per_mol": -123}
{"reaction": "COc1cccc(CCC#N)c1 + nitric acid, O[N+](=O)[O-] ⇌ COc1cc(CCC#N)cc([N+](=O)[O-])c1 + water, O", "reaction_enthalpy_kj_per_mol": -127}
{"reaction": "COc1cccc(CCC#N)c1 + methane, C ⇌ acetonitrile, CC#N + CCc1cccc(OC)c1", "reaction_enthalpy_kj_per_mol": 11}
{"reaction": "COc1cccc(CCC#N)c1 + chlorine, ClCl ⇌ COc1cccc(CCC#N)c1Cl + hydrogen chloride, Cl", "reaction_enthalpy_kj_per_mol": -116}
{"reaction": "COc1cccc(CCC#N)c1 + methane, C ⇌ CCC#N + COc1cccc(C)c1", "reaction_enthalpy_kj_per_mol": 14}
{"reaction": "COc1cccc(CCC#N)c1 + nitric acid, O[N+](=O)[O-] ⇌ COc1cccc(CCC#N)c1[N+](=O)[O-] + water, O", "reaction_enthalpy_kj_per_mol": -105}
{"reaction": "CC(=O)OCC(=O)OCCF + methane, C ⇌ CCOC(=O)COC(C)=O + fluoromethane, CF", "reaction_enthalpy_kj_per_mol": 17}
{"reaction": "CC(=O)OCC(=O)OCCF + chlorine, ClCl ⇌ CC(=O)OCC(=O)OCC(F)Cl + hydrogen chloride, Cl", "reaction_enthalpy_kj_per_mol": -127}
{"reaction": "CC(=O)OCC(=O)OCCF + water, O ⇌ acetic acid, CC(=O)O + O=C(CO)OCCF", "reaction_enthalpy_kj_per_mol": 7}
{"reaction": "CC(=O)OCC(=O)OCCF + chlorine, ClCl ⇌ O=C(CCl)OCC(=O)OCCF + hydrogen chloride, Cl", "reaction_enthalpy_kj_per_mol": -95}
{"reaction": "CC(=O)OCC(=O)OCCF + water, O ⇌ CC(=O)OCC(=O)O + OCCF", "reaction_enthalpy_kj_per_mol": 12}